Enthalpies of homolysis (computed, gas phase, 298.15 K, some bonds left out, machine-learned potential, ±0.02 eV)

**C=CC1=CCC1**

{"bond": "C-C", "radicals_formed": "vinyl radical, [CH]=C + [C]1=CCC1", "enthalpy_of_homolysis_ev": 5.148}
{"bond": "C-H", "radicals_formed": "[CH]=CC1=CCC1 + hydrogen atom, [H]", "enthalpy_of_homolysis_ev": 4.853}
{"bond": "C-H", "radicals_formed": "C=[C]C1=CCC1 + hydrogen atom, [H]", "enthalpy_of_homolysis_ev": 4.708}
{"bond": "C-H", "radicals_formed": "C=CC1=[C]CC1 + hydrogen atom, [H]", "enthalpy_of_homolysis_ev": 4.841}
{"bond": "C-H", "radicals_formed": "C=CC1=C[CH]C1 + hydrogen atom, [H]", "enthalpy_of_homolysis_ev": 3.690}
{"bond": "C-H", "radicals_formed": "C=CC1=CC[CH]1 + hydrogen atom, [H]", "enthalpy_of_homolysis_ev": 4.043}

**Cc1cscc1N(C)C**

{"bond": "C-C", "radicals_formed": "methyl radical, [CH3] + CN(C)c1[c]csc1", "enthalpy_of_homolysis_ev": 4.531}
{"bond": "C-N", "radicals_formed": "Cc1[c]csc1 + C[N]C", "enthalpy_of_homolysis_ev": 4.160}
{"bond": "C-N", "radicals_formed": "C[N]c1cscc1C + methyl radical, [CH3]", "enthalpy_of_homolysis_ev": 2.881}
{"bond": "C-H", "radicals_formed": "[CH2]c1cscc1N(C)C + hydrogen atom, [H]", "enthalpy_of_homolysis_ev": 3.890}
{"bond": "C-H", "radicals_formed": "Cc1[c]scc1N(C)C + hydrogen atom, [H]", "enthalpy_of_homolysis_ev": 5.080}
{"bond": "C-H", "radicals_formed": "Cc1cs[c]c1N(C)C + hydrogen atom, [H]", "enthalpy_of_homolysis_ev": 5.095}
{"bond": "C-H", "radicals_formed": "[CH2]N(C)c1cscc1C + hydrogen atom, [H]", "enthalpy_of_homolysis_ev": 4.005}

**Cc1cccc(CO)n1**

{"bond": "C-C", "radicals_formed": "methyl radical, [CH3] + OCc1ccc[c]n1", "enthalpy_of_homolysis_ev": 4.390}
{"bond": "C-O", "radicals_formed": "[CH2]c1cccc(C)n1 + hydroxyl radical, [OH]", "enthalpy_of_homolysis_ev": 3.684}
{"bond": "C-H", "radicals_formed": "[CH2]c1cccc(CO)n1 + hydrogen atom, [H]", "enthalpy_of_homolysis_ev": 3.935}
{"bond": "C-H", "radicals_formed": "Cc1[c]ccc(CO)n1 + hydrogen atom, [H]", "enthalpy_of_homolysis_ev": 4.927}
{"bond": "C-H", "radicals_formed": "Cc1c[c]cc(CO)n1 + hydrogen atom, [H]", "enthalpy_of_homolysis_ev": 4.862}
{"bond": "C-H", "radicals_formed": "Cc1cc[c]c(CO)n1 + hydrogen atom, [H]", "enthalpy_of_homolysis_ev": 4.927}
{"bond": "C-H", "radicals_formed": "Cc1cccc([CH]O)n1 + hydrogen atom, [H]", "enthalpy_of_homolysis_ev": 3.457}
{"bond": "O-H", "radicals_formed": "Cc1cccc(C[O])n1 + hydrogen atom, [H]", "enthalpy_of_homolysis_ev": 4.630}

**NC1CCC(=O)C(N)C1**

{"bond": "C-N", "radicals_formed": "amino radical, [NH2] + NC1C[CH]CCC1=O", "enthalpy_of_homolysis_ev": 3.761}
{"bond": "C-N", "radicals_formed": "NC1C[CH]C(=O)CC1 + amino radical, [NH2]", "enthalpy_of_homolysis_ev": 3.436}
{"bond": "N-H", "radicals_formed": "[NH]C1CCC(=O)C(N)C1 + hydrogen atom, [H]", "enthalpy_of_homolysis_ev": 4.376}
{"bond": "C-H", "radicals_formed": "N[C]1CCC(=O)C(N)C1 + hydrogen atom, [H]", "enthalpy_of_homolysis_ev": 3.959}
{"bond": "C-H", "radicals_formed": "NC1[CH]CC(=O)C(N)C1 + hydrogen atom, [H]", "enthalpy_of_homolysis_ev": 4.324}
{"bond": "C-H", "radicals_formed": "NC1C[CH]C(=O)C(N)C1 + hydrogen atom, [H]", "enthalpy_of_homolysis_ev": 4.008}
{"bond": "C-H", "radicals_formed": "N[C]1CC(N)CCC1=O + hydrogen atom, [H]", "enthalpy_of_homolysis_ev": 3.246}
{"bond": "N-H", "radicals_formed": "[NH]C1CC(N)CCC1=O + hydrogen atom, [H]", "enthalpy_of_homolysis_ev": 4.350}
{"bond": "C-H", "radicals_formed": "NC1[CH]C(N)C(=O)CC1 + hydrogen atom, [H]", "enthalpy_of_homolysis_ev": 4.335}